Reaction energies, calculated (gas phase, 298.15 K, machine-learned potential, ±3 kJ/mol)

reaction: type | ΔH (kJ/mol)
CC(=O)Oc1cocc1O + nitric acid (O[N+](=O)[O-]) -> CC(=O)Oc1coc([N+](=O)[O-])c1O + water (O): nitration of the aromatic ring with nitric acid | -122.8
CC(=O)Oc1cocc1O + chlorine (ClCl) -> CC(=O)Oc1coc(Cl)c1O + hydrogen chloride (Cl): chlorination of the aromatic ring | -108.3
CC(=O)Oc1cocc1O + chlorine (ClCl) -> O=C(CCl)Oc1cocc1O + hydrogen chloride (Cl): chlorination of a saturated carbon | -91.9
CC(=O)Oc1cocc1O + chlorine (ClCl) -> CC(=O)Oc1c(O)coc1Cl + hydrogen chloride (Cl): chlorination of the aromatic ring | -109.9
N#Cc1ccc(C(N)=O)cc1 + nitric acid (O[N+](=O)[O-]) -> N#Cc1ccc(C(N)=O)c([N+](=O)[O-])c1 + water (O): nitration of the aromatic ring with nitric acid | -91.0
N#Cc1ccc(C(N)=O)cc1 + chlorine (ClCl) -> N#Cc1ccc(C(N)=O)c(Cl)c1 + hydrogen chloride (Cl): chlorination of the aromatic ring | -107.7
N#Cc1ccc(C(N)=O)cc1 + methane (C) -> hydrogen cyanide (C#N) + Cc1ccc(C(N)=O)cc1: exchange of groups with methane | 32.2
N#Cc1ccc(C(N)=O)cc1 + water (O) -> NC(=O)c1ccc(C(N)=O)cc1: addition of water to the C≡N bond | -75.9